**Calculated reaction enthalpies from bond strengths (gas phase, 298.15 K, bond dissociation enthalpies in kJ/mol, from a machine-learned potential, ±2 kJ/mol)**

NCc1ccc(C(N)=O)nc1 + chlorine, ClCl -> hydrogen chloride, Cl + NCc1cnc(C(N)=O)c(Cl)c1; broken H-C in NCc1ccc(C(N)=O)nc1 482.3, Cl-Cl in chlorine, ClCl 242.0; formed H-Cl in hydrogen chloride, Cl 431.1, C-Cl in NCc1cnc(C(N)=O)c(Cl)c1 388.4; ΔH 724.3 - 819.5 = -95.2 kJ/mol